# Proton affinities (calculated, isolated molecules, 298.15 K, from a machine-learned potential, ±1.9 kJ/mol)

## CCCNCOC(C)=O

ion formed: atom | proton affinity (kJ/mol)
- CCC[NH2+]COC(C)=O: N | 930

## CCCNCSC

- CCC[NH2+]CSC: N | 938

## CCCNC[N+](=O)[O-]

- CCC[NH2+]C[N+](=O)[O-]: N | 864